**Tautomers, calculated (isolated molecules, 298.15 K, ±0.4 kcal/mol)**

tautomer A	tautomer B	ΔH (A to B) (kcal/mol)	ΔG (A to B) (kcal/mol)
CC=NC=C(N)O	CC=NCC(N)=O	-16.0	-16.7
CC=NCC(=N)O	CC=NCC(N)=O	-12.4	-12.8
NC(=CO)C(=O)NCO	NC(C=O)C(=O)NCO	0.9	0.4
N=C(CO)C(O)=NCO	NC(C=O)C(=O)NCO	-17.2	-16.7
N=C(CO)C(=O)NCO	NC(C=O)C(=O)NCO	-5.1	-4.8
NC(C=O)=C(O)NCO	NC(C=O)C(=O)NCO	-5.1	-5.8
CC(C)(C)NC(=N)S	CC(C)(C)NC(N)=S	-9.5	-9.2
CC(C)(C)N=C(N)S	CC(C)(C)NC(N)=S	-12.0	-11.8
NC(C=CO)C[N+](=O)[O-]	NC(CC=O)C[N+](=O)[O-]	-4.2	-4.9
NC(C=CO)C=[N+]([O-])O	NC(CC=O)C[N+](=O)[O-]	-17.2	-17.7
NC(C=[N+]([O-])O)CC=O	NC(CC=O)C[N+](=O)[O-]	-11.3	-11.3
CC(O)=NC1=CCC1	CC(=O)NC1=CCC1	-11.3	-11.9
C=C(O)NC1=CCC1	CC(=O)NC1=CCC1	-22.6	-22.9
C=C(C(=N)O)C1CO1	C=C(C(N)=O)C1CO1	-11.3	-11.4
CCCN=C(O)OCN	CCCNC(=O)OCN	-19.0	-20.0
C=C(O)OC=CCOO	CC(=O)OC=CCOO	-26.7	-25.5
O=c1cc(O)cco1	O=c1ccoc(O)c1	8.1	8.0
O=C1C=COC(=O)C1	O=c1ccoc(O)c1	6.5	7.0
N=C1CC=C(CN)O1	NCc1ccc(N)o1	-2.4	-2.8
C=C1N=C(N)CO1	Cc1nc(N)co1	-9.9	-10.6
C=C1NC(N)=CO1	Cc1nc(N)co1	-27.0	-27.5
CC1=NC(=N)CO1	Cc1nc(N)co1	-1.8	-2.1
C=C1NC(=N)CO1	Cc1nc(N)co1	-14.3	-14.6